**Bond dissociation enthalpies, computed (isolated molecules, 298.15 K, ±0.03 eV)**

**COC1(S(=O)(=O)c2ccco2)CCNC(F)(Cl)C(SC)CC1**

bond,radicals formed,bond dissociation enthalpy (eV)
C-S,CO[C]1CCNC(F)(Cl)C(SC)CC1 + O=[S](=O)c1ccco1,2.853
C-S,COC1(S(=O)(=O)c2ccco2)CC[CH]C(F)(Cl)NCC1 + C[S],2.876
C-S,COC1(S(=O)(=O)c2ccco2)CCNC(F)(Cl)C([S])CC1 + [CH3],3.193
C-O,C[O] + CSC1CC[C](S(=O)(=O)c2ccco2)CCNC1(F)Cl,3.455
C-Cl,COC1(S(=O)(=O)c2ccco2)CCN[C](F)C(SC)CC1 + [Cl],3.539
C-S,COC1([S](=O)=O)CCNC(F)(Cl)C(SC)CC1 + [c]1ccco1,3.590
C-O,[CH3] + CSC1CCC([O])(S(=O)(=O)c2ccco2)CCNC1(F)Cl,3.704
C-H,COC1(S(=O)(=O)c2ccco2)CCNC(F)(Cl)[C](SC)CC1 + [H],3.742
C-H,COC1(S(=O)(=O)c2ccco2)C[CH]NC(F)(Cl)C(SC)CC1 + [H],4.069
C-H,[CH2]SC1CCC(OC)(S(=O)(=O)c2ccco2)CCNC1(F)Cl + [H],4.092
C-H,COC1(S(=O)(=O)c2ccco2)[CH]CC(SC)C(F)(Cl)NCC1 + [H],4.111
C-H,COC1(S(=O)(=O)c2ccco2)[CH]CNC(F)(Cl)C(SC)CC1 + [H],4.176
N-H,COC1(S(=O)(=O)c2ccco2)CC[N]C(F)(Cl)C(SC)CC1 + [H],4.199
C-H,[CH2]OC1(S(=O)(=O)c2ccco2)CCNC(F)(Cl)C(SC)CC1 + [H],4.216
C-H,COC1(S(=O)(=O)c2ccco2)C[CH]C(SC)C(F)(Cl)NCC1 + [H],4.225
C-F,COC1(S(=O)(=O)c2ccco2)CCN[C](Cl)C(SC)CC1 + [F],4.757
C-H,COC1(S(=O)(=O)c2cc[c]o2)CCNC(F)(Cl)C(SC)CC1 + [H],5.205
C-H,COC1(S(=O)(=O)c2c[c]co2)CCNC(F)(Cl)C(SC)CC1 + [H],5.223
C-H,COC1(S(=O)(=O)c2[c]cco2)CCNC(F)(Cl)C(SC)CC1 + [H],5.267

**COC1(S(=O)(=O)c2nc(C(N)=O)no2)CCCC2CCC21O**

bond,radicals formed,bond dissociation enthalpy (eV)
C-S,CO[C]1CCCC2CCC12O + NC(=O)c1noc([S](=O)=O)n1,3.004
C-S,COC1([S](=O)=O)CCCC2CCC21O + NC(=O)c1n[c]on1,3.262
C-O,C[O] + NC(=O)c1noc(S(=O)(=O)[C]2CCCC3CCC23O)n1,3.485
C-O,[CH3] + NC(=O)c1noc(S(=O)(=O)C2([O])CCCC3CCC32O)n1,3.607
C-H,COC1(S(=O)(=O)c2nc(C(N)=O)no2)CC[CH]C2CCC21O + [H],4.244
C-H,[CH2]OC1(S(=O)(=O)c2nc(C(N)=O)no2)CCCC2CCC21O + [H],4.257
C-O,COC1(S(=O)(=O)c2nc(C(N)=O)no2)CCCC2CC[C]21 + [OH],4.290
C-H,COC1(S(=O)(=O)c2nc(C(N)=O)no2)C[CH]CC2CCC21O + [H],4.318
C-H,COC1(S(=O)(=O)c2nc(C(N)=O)no2)[CH]CCC2CCC21O + [H],4.340
C-H,COC1(S(=O)(=O)c2nc(C(N)=O)no2)CCC[C]2CCC21O + [H],4.413
C-H,COC1(S(=O)(=O)c2nc(C(N)=O)no2)CCCC2[CH]CC21O + [H],4.461
C-H,COC1(S(=O)(=O)c2nc(C(N)=O)no2)CCCC2C[CH]C21O + [H],4.466
C-N,COC1(S(=O)(=O)c2nc([C]=O)no2)CCCC2CCC21O + [NH2],4.470
C-C,COC1(S(=O)(=O)c2n[c]no2)CCCC2CCC21O + N[C]=O,4.551
O-H,COC1(S(=O)(=O)c2nc(C(N)=O)no2)CCCC2CCC21[O] + [H],4.573
N-H,COC1(S(=O)(=O)c2nc(C([NH])=O)no2)CCCC2CCC21O + [H],5.032

**COC1(S(C)(=O)=O)SCNC2CCCC21**

bond,radicals formed,bond dissociation enthalpy (eV)
C-S,CO[C]1SCNC2CCCC12 + C[S](=O)=O,2.592
C-S,COC1([S](=O)=O)SCNC2CCCC21 + [CH3],2.888
C-O,C[O] + CS(=O)(=O)[C]1SCNC2CCCC12,3.212
C-O,[CH3] + CS(=O)(=O)C1([O])SCNC2CCCC21,3.270
C-H,COC1(S(C)(=O)=O)S[CH]NC2CCCC21 + [H],3.929
C-H,COC1(S(C)(=O)=O)SCN[C]2CCCC21 + [H],4.046
C-H,COC1(S(C)(=O)=O)SCNC2CCC[C]21 + [H],4.085
N-H,COC1(S(C)(=O)=O)SC[N]C2CCCC21 + [H],4.133
C-H,[CH2]OC1(S(C)(=O)=O)SCNC2CCCC21 + [H],4.159
C-H,COC1(S(C)(=O)=O)SCNC2C[CH]CC21 + [H],4.166
C-H,COC1(S(C)(=O)=O)SCNC2CC[CH]C21 + [H],4.223
C-H,COC1(S(C)(=O)=O)SCNC2[CH]CCC21 + [H],4.239
C-H,[CH2]S(=O)(=O)C1(OC)SCNC2CCCC21 + [H],4.479